Calculated positions (bohr) and forces (hartree/bohr, ±0.00018), a distorted molecule. Atoms in the order of the SMILES, hydrogens last

CC(=O)C/C=N/CC(C)(C)C

Energy above the relaxed shape: 0.0096 hartree

C1: at (2.448, 4.543, -3.841); force (-0.0091, -0.0081, 0.0155)
C2: at (3.628, 2.156, -4.741); force (0.0123, -0.0081, -0.0065)
O3: at (5.901, 1.841, -4.927); force (-0.0108, 0.0023, 0.0019)
C4: at (1.788, 0.043, -5.354); force (-0.0025, -0.0045, 0.0032)
C5: at (1.304, -1.498, -3.026); force (0.0366, -0.0078, 0.0057)
N6: at (-0.689, -1.347, -1.780); force (-0.0280, -0.0004, 0.0131)
C7: at (-0.917, -2.851, 0.540); force (-0.0200, 0.0308, -0.0158)
C8: at (-1.620, -1.134, 2.770); force (0.0283, -0.0074, 0.0251)
C9: at (0.554, 0.767, 3.306); force (-0.0137, 0.0082, -0.0140)
C10: at (-1.833, -2.889, 5.119); force (0.0108, 0.0250, -0.0046)
C11: at (-4.054, 0.258, 2.377); force (-0.0243, 0.0240, 0.0025)
H12: at (1.463, 5.472, -5.352); force (-0.0060, 0.0032, -0.0084)
H13: at (1.048, 4.039, -2.381); force (0.0029, 0.0040, -0.0058)
H14: at (3.827, 5.789, -3.059); force (0.0098, 0.0078, 0.0043)
H15: at (2.610, -1.179, -6.755); force (0.0058, -0.0029, -0.0075)
H16: at (-0.003, 0.763, -6.029); force (-0.0035, 0.0035, -0.0007)
H17: at (2.920, -2.666, -2.293); force (-0.0088, 0.0066, -0.0100)
H18: at (-2.473, -4.130, 0.240); force (-0.0064, -0.0080, -0.0014)
H19: at (0.756, -3.908, 0.857); force (0.0199, -0.0112, 0.0089)
H20: at (2.359, -0.189, 3.566); force (-0.0002, 0.0001, 0.0007)
H21: at (0.095, 1.890, 4.998); force (0.0033, -0.0047, -0.0054)
H22: at (0.718, 2.102, 1.681); force (0.0012, -0.0090, 0.0124)
H23: at (-2.260, -1.804, 6.818); force (-0.0014, 0.0027, -0.0012)
H24: at (-3.294, -4.234, 4.875); force (-0.0140, -0.0167, -0.0031)
H25: at (-0.045, -3.818, 5.470); force (0.0032, -0.0054, -0.0010)
H26: at (-4.579, 1.460, 4.088); force (0.0103, -0.0150, -0.0205)
H27: at (-5.623, -1.083, 2.138); force (0.0031, 0.0033, -0.0019)
H28: at (-4.018, 1.534, 0.688); force (0.0012, -0.0125, 0.0146)